# Enthalpies of homolysis (computed, gas phase, 298.15 K, ±0.5 kcal/mol)

## O=CC1CC(F)CO1

bond,radicals formed,enthalpy of homolysis (kcal/mol)
C-C,[CH]=O + FC1C[CH]OC1,78.2
C-F,O=CC1C[CH]CO1 + [F],113.1
C-H,O=[C]C1CC(F)CO1 + [H],90.3
C-H,O=C[C]1CC(F)CO1 + [H],79.7
C-H,O=CC1[CH]C(F)CO1 + [H],99.8
C-H,O=CC1C[C](F)CO1 + [H],101.8
C-H,O=CC1CC(F)[CH]O1 + [H],93.9

## COC(=O)NC[N+](=O)[O-]

bond,radicals formed,enthalpy of homolysis (kcal/mol)
C-O,[CH3] + [O]C(=O)NC[N+](=O)[O-],90.5
C-O,C[O] + O=[C]NC[N+](=O)[O-],102.7
C-N,CO[C]=O + [NH]C[N+](=O)[O-],101.5
C-N,COC([NH])=O + [CH2][N+](=O)[O-],97.6
C-H,[CH2]OC(=O)NC[N+](=O)[O-] + [H],100.1
N-H,COC(=O)[N]C[N+](=O)[O-] + [H],111.7
C-H,COC(=O)N[CH][N+](=O)[O-] + [H],88.6
C-N,[CH2]NC(=O)OC + O=[N+][O-],56.2

## COc1nc(Cl)co1

bond,radicals formed,enthalpy of homolysis (kcal/mol)
C-O,[CH3] + [O]c1nc(Cl)co1,55.7
C-O,C[O] + Clc1co[c]n1,113.9
C-Cl,COc1n[c]co1 + [Cl],100.5
C-H,[CH2]Oc1nc(Cl)co1 + [H],100.3
C-H,COc1nc(Cl)[c]o1 + [H],123.7

## CSCC#CCCO

bond,radicals formed,enthalpy of homolysis (kcal/mol)
C-S,[CH3] + OCCC#CC[S],75.3
C-S,C[S] + [CH2]C#CCCO,61.5
C-C,[CH2]SC + [C]#CCCO,116.3
C-C,[C]#CCSC + [CH2]CO,126.5
C-C,[CH2]C#CCSC + [CH2]O,76.8
C-O,[CH2]CC#CCSC + [OH],96.6
C-H,[CH2]SCC#CCCO + [H],94.1
C-H,CS[CH]C#CCCO + [H],82.9
C-H,CSCC#C[CH]CO + [H],90.0
C-H,CSCC#CC[CH]O + [H],95.6
O-H,CSCC#CCC[O] + [H],106.4

## CC(=O)Oc1cnco1

bond,radicals formed,enthalpy of homolysis (kcal/mol)
C-C,[CH3] + O=[C]Oc1cnco1,96.7
C-O,C[C]=O + [O]c1cnco1,58.0
C-O,CC([O])=O + [c]1cnco1,106.4
C-H,[CH2]C(=O)Oc1cnco1 + [H],98.2
C-H,CC(=O)Oc1[c]nco1 + [H],120.8
C-H,CC(=O)Oc1cn[c]o1 + [H],119.1

## CNc1c[nH]nn1

bond,radicals formed,enthalpy of homolysis (kcal/mol)
C-N,[CH3] + [NH]c1c[nH]nn1,71.5
C-N,C[NH] + [c]1c[nH]nn1,107.1
C-H,[CH2]Nc1c[nH]nn1 + [H],92.1
N-H,C[N]c1c[nH]nn1 + [H],87.5
C-H,CNc1[c][nH]nn1 + [H],112.4
N-H,CNC1=C[N]N=N1 + [H],88.6

## C#Cc1cnc(N)nc1

bond,radicals formed,enthalpy of homolysis (kcal/mol)
C-C,[C]#C + Nc1nc[c]cn1,142.7
C-N,C#Cc1cn[c]nc1 + [NH2],112.6
C-H,[C]#Cc1cnc(N)nc1 + [H],128.6
C-H,C#Cc1[c]nc(N)nc1 + [H],107.5
N-H,C#Cc1cnc([NH])nc1 + [H],103.2

## COC(=O)C(C)N=[N+]=[N-]

bond,radicals formed,enthalpy of homolysis (kcal/mol)
C-O,[CH3] + CC(N=[N+]=[N-])C([O])=O,89.0
C-O,C[O] + CC([C]=O)N=[N+]=[N-],99.8
C-C,CO[C]=O + C[CH]N=[N+]=[N-],81.9
C-C,COC(=O)[CH]N=[N+]=[N-] + [CH3],74.0
C-N,C[CH]C(=O)OC + [N]=[N+]=[N-],63.9
C-H,[CH2]OC(=O)C(C)N=[N+]=[N-] + [H],99.9
C-H,COC(=O)[C](C)N=[N+]=[N-] + [H],81.7
C-H,[CH2]C(N=[N+]=[N-])C(=O)OC + [H],103.2